Geometry of C=C/C=C(/O)C(=O)C(C)C, C8H12O2 (computed, isolated molecules, Å, at the energy minimum)

22
C=C/C=C(/O)C(=O)C(C)C
C 0.281 -2.647 -2.220
C 0.210 -1.680 -1.292
C 1.149 -1.613 -0.195
C 1.252 -0.745 0.837
O 2.270 -0.933 1.712
C 0.406 0.426 1.221
O 0.749 1.021 2.233
C -0.786 0.888 0.418
C -0.286 1.674 -0.799
C -1.713 1.741 1.272
H 1.047 -3.410 -2.175
H -0.424 -2.691 -3.036
H -0.568 -0.939 -1.387
H 1.911 -2.386 -0.197
H 2.167 -0.229 2.373
H -1.329 0.004 0.084
H 0.425 1.106 -1.396
H -1.127 1.951 -1.434
H 0.204 2.589 -0.466
H -2.577 2.043 0.682
H -1.199 2.634 1.621
H -2.062 1.194 2.145

Rotational constants (GHz): 1.654, 1.003, 0.687